## Geometry (calculated, isolated molecules, Å, at the energy minimum)

45
C14H23ClN6O
C -1.974 -0.616 0.803
H 4.066 1.915 -0.841
H 2.249 -3.996 -2.273
H -2.620 2.466 -0.249
H 3.642 3.364 -1.783
Cl 0.487 0.890 2.309
H 1.003 -0.552 -2.464
H 0.280 -2.114 -2.144
C 1.972 2.491 -0.805
H -0.345 2.437 0.771
H -1.327 -2.264 -0.404
H -3.496 -1.969 0.688
C 2.707 -3.176 -1.751
H -2.052 0.996 3.033
C 0.297 0.771 -0.415
N -2.501 1.464 -0.330
N 3.992 -3.241 -1.261
H 5.196 -1.842 -0.186
O 1.116 3.345 -1.001
C -1.878 0.914 0.874
N -3.393 -0.968 0.810
N 3.230 -1.242 -0.739
C -2.589 1.370 2.161
C 0.906 -1.334 -1.707
H 3.699 3.449 -0.027
N 1.669 1.211 -0.501
H -0.248 1.182 -1.267
H -2.590 2.460 2.215
H -1.470 -1.004 1.702
C 0.205 -0.755 -0.460
C -1.266 -1.172 -0.420
H -4.523 1.321 1.522
C -0.410 1.351 0.816
H 0.701 -1.150 0.431
C 4.255 -2.057 -0.662
H 4.616 -4.024 -1.326
H -1.775 -0.825 -1.321
C -4.012 -0.550 2.071
N -3.963 0.884 2.244
H 2.410 0.530 -0.373
H -5.049 -0.879 2.077
H -3.409 1.035 -0.458
C 3.446 2.808 -0.870
H -3.498 -0.993 2.935
C 2.246 -1.931 -1.424
SMILES: CC(=O)N[C@H]1[C@H](Cc2c[nH]cn2)C[C@@H]2NCNC[C@@]2(N)[C@H]1Cl

25
C8H13F3O
C 0.980 -2.444 -1.125
F -2.053 -0.808 2.061
H 2.530 1.030 0.306
C -2.423 -0.362 0.855
H 1.918 2.142 1.515
C 1.777 1.151 1.086
H -0.897 1.983 -0.960
H 0.269 -1.066 1.023
O 0.448 -3.224 -0.372
H -1.710 -0.146 -1.107
F -2.632 0.960 0.975
H 0.794 1.796 -1.442
C 0.046 -0.444 0.154
F -3.615 -0.909 0.579
H 0.597 -0.545 -1.959
C 0.919 -0.946 -0.993
H -1.548 -1.761 -0.420
C -1.418 -0.700 -0.214
C 0.359 1.013 0.538
H 1.974 0.415 1.866
H -0.318 1.277 1.351
H 1.576 -2.814 -1.978
H 1.956 -0.617 -0.877
H 0.340 3.017 -0.263
C 0.131 2.002 -0.600
SMILES: CC(C)[C@H](CC=O)CC(F)(F)F

19
C7H9N3
H 1.104 -1.743 -0.873
C -2.044 1.187 -0.350
N -0.842 2.793 -1.457
H 0.707 -0.706 1.966
C -0.970 -0.897 0.627
N -2.006 2.342 -1.012
H 2.186 0.428 -1.280
C -0.919 0.419 -0.097
H 0.368 -2.356 1.471
H 2.399 -1.582 0.300
C 0.263 0.962 -0.581
H 2.114 0.830 0.420
H -1.362 -1.650 -0.061
N 0.274 2.127 -1.247
C 1.591 0.295 -0.378
H -3.026 0.879 -0.014
C 0.409 -1.327 1.117
C 1.435 -1.174 -0.001
H -1.681 -0.829 1.451
SMILES: c1nnnc2c1CCCC2

28
C13H11ClOS2
C 2.279 -0.517 1.821
C 1.814 -0.429 -0.709
C -1.806 -0.074 0.658
H 1.562 0.234 -2.807
H 1.413 -1.430 -0.768
S -0.136 0.415 2.766
H -2.476 0.516 2.625
H 2.894 -1.415 1.845
C -1.874 -1.174 -1.497
H -1.920 -1.163 2.512
H -1.933 -2.074 -2.092
Cl -1.693 0.144 -3.847
H -1.586 2.184 -1.880
C 2.402 1.687 -1.449
C -1.760 0.060 -2.117
H 2.576 2.546 -2.073
C 1.886 0.473 -1.805
H -1.950 -2.194 0.387
C 0.846 -0.912 2.105
C -1.680 1.233 -1.376
S 2.794 1.736 0.216
H -1.611 2.064 0.590
H 2.639 0.187 2.572
C -1.703 1.157 0.008
C 2.283 0.115 0.456
C -1.893 -1.234 -0.107
O 0.385 -1.986 1.809
C -1.753 -0.150 2.156
SMILES: O=C(Cc1cccs1)SCc1ccc(Cl)cc1

11
C5H4ClN
H 0.619 1.214 0.147
H -0.453 -1.248 1.637
H -0.788 -1.393 -0.838
C 0.011 -0.283 1.488
C -0.311 -0.427 -0.935
H 0.313 1.083 -2.302
Cl -0.685 -0.643 -3.584
N 0.833 0.933 3.616
C 0.148 0.245 0.259
C 0.468 0.396 2.656
C -0.155 0.122 -2.145
SMILES: N#C/C=C/C=C/Cl

11
C5H4ClN
H 1.796 -0.987 -0.529
N 3.411 1.419 0.851
H -0.074 1.148 0.649
H -0.588 -1.527 -0.864
Cl -2.813 1.037 0.532
C 2.543 0.756 0.465
C 1.495 -0.081 -0.021
C 0.197 0.234 0.137
C -0.864 -0.612 -0.356
C -2.173 -0.361 -0.239
H -2.929 -1.025 -0.624
SMILES: N#C/C=C/C=C\Cl